## Electron affinities of radicals (calculated, isolated molecules, 298.15 K, ±0.02 eV)

| radical | anion | electron affinity (eV) |
| --- | --- | --- |
| [CH2]C(=O)C1OC1O | [CH2-]C(=O)C1OC1O | 2.665 |
| CC(=O)[C]1OC1O | CC(=O)[C-]1OC1O | 1.772 |
| CN(C)C1OC1[S] | CN(C)C1OC1[S-] | 2.389 |
| COC(=O)[C]1OC1C | COC(=O)[C-]1OC1C | 1.458 |
| COCC1O[C]1C#N | COCC1O[C-]1C#N | 2.058 |
| COCC1O[C]1S(C)=O | COCC1O[C-]1S(C)=O | 1.959 |
| [CH2]S(=O)C1OC1COC | [CH2-]S(=O)C1OC1COC | 2.030 |
| [CH2]S(=O)(=O)C1OC1S | [CH2-]S(=O)(=O)C1OC1S | 2.722 |
| CS(=O)(=O)[C]1OC1S | CS(=O)(=O)[C-]1OC1S | 2.507 |
| CS(=O)(=O)C1OC1[S] | CS(=O)(=O)C1OC1[S-] | 3.055 |
| CSC1O[C]1C=O | CSC1O[C-]1C=O | 1.779 |
| CSC1O[C]1S(C)(=O)=O | CSC1O[C-]1S(C)(=O)=O | 2.430 |
| [CH2]S(=O)(=O)C1OC1SC | [CH2-]S(=O)(=O)C1OC1SC | 2.599 |